**Geometry (calculated, gas phase, Å, at the energy minimum)**

C1CCC[C@H]2OC[C@H](CCC3CCNCC3)[C@H]2CC1, C17H31NO

Rotational constants (GHz): 0.849, 0.155, 0.141

50
C1CCC[C@H]2OC[C@H](CCC3CCNCC3)[C@H]2CC1 C17H31NO
C -2.32 -0.04 3.97
C -2.80 -1.46 3.63
C -3.94 -1.50 2.61
C -3.64 -0.81 1.29
C -2.40 -1.35 0.60
O -2.54 -1.11 -0.80
C -1.25 -1.29 -1.35
C -0.33 -0.55 -0.39
C 1.13 -0.97 -0.44
C 1.79 -0.78 -1.80
C 1.80 0.67 -2.30
C 2.51 0.77 -3.67
C 3.98 1.13 -3.49
N 4.07 2.50 -2.98
C 3.03 2.84 -2.01
C 2.48 1.61 -1.29
C -1.00 -0.77 0.98
C -0.94 0.51 1.81
C -0.99 0.36 3.33
H -2.20 0.05 5.05
H -3.09 0.69 3.69
H -3.14 -1.95 4.53
H -1.96 -2.05 3.26
H -4.20 -2.54 2.41
H -4.82 -1.04 3.05
H -4.47 -0.97 0.60
H -3.55 0.27 1.42
H -2.36 -2.44 0.75
H -0.99 -2.36 -1.37
H -1.25 -0.91 -2.37
H -0.41 0.52 -0.63
H 1.68 -0.43 0.32
H 1.18 -2.03 -0.17
H 2.82 -1.14 -1.75
H 1.28 -1.40 -2.55
H 0.77 1.00 -2.44
H 2.05 1.54 -4.28
H 2.42 -0.17 -4.21
H 4.45 0.40 -2.82
H 4.50 1.08 -4.45
H 4.98 2.64 -2.56
H 3.43 3.55 -1.30
H 2.20 3.34 -2.52
H 1.77 1.90 -0.51
H 3.30 1.09 -0.80
H -0.44 -1.55 1.51
H -1.70 1.22 1.47
H 0.02 0.99 1.58
H -0.68 1.32 3.77
H -0.23 -0.37 3.63

C1CCC[C@H]2OC[C@H](CCC3CCNCC3)[C@@H]2CC1, C17H31NO

Rotational constants (GHz): 0.926, 0.137, 0.125

50
C1CCC[C@H]2OC[C@H](CCC3CCNCC3)[C@@H]2CC1 C17H31NO
C 1.21 -0.31 -4.46
C 0.66 -1.63 -5.01
C 0.19 -2.71 -4.03
C -1.05 -2.35 -3.21
C -0.81 -1.79 -1.82
O -0.53 -2.89 -0.95
C -0.07 -2.33 0.27
C 0.61 -0.98 -0.07
C 0.02 0.17 0.74
C 0.34 0.03 2.23
C -0.36 1.04 3.13
C -0.02 2.49 2.77
C -0.69 3.46 3.75
N -0.40 3.20 5.15
C -0.69 1.82 5.51
C -0.02 0.79 4.60
C 0.40 -0.89 -1.60
C 0.31 0.51 -2.18
C 0.20 0.56 -3.71
H 1.59 0.25 -5.32
H 2.08 -0.51 -3.83
H 1.44 -2.07 -5.65
H -0.17 -1.40 -5.68
H -0.03 -3.60 -4.62
H 1.00 -3.00 -3.36
H -1.67 -1.66 -3.78
H -1.66 -3.25 -3.06
H -1.72 -1.28 -1.47
H -0.93 -2.16 0.93
H 0.59 -3.05 0.74
H 1.68 -1.03 0.15
H -1.07 0.20 0.61
H 0.41 1.11 0.38
H 0.08 -0.97 2.57
H 1.43 0.13 2.36
H -1.44 0.91 3.00
H -0.34 2.72 1.75
H 1.06 2.62 2.82
H -0.41 4.49 3.52
H -1.78 3.39 3.63
H 0.59 3.38 5.32
H -0.41 1.66 6.54
H -1.78 1.69 5.45
H 1.06 0.85 4.73
H -0.33 -0.22 4.88
H 1.25 -1.40 -2.06
H -0.53 1.05 -1.74
H 1.21 1.06 -1.89
H 0.32 1.60 -4.01
H -0.82 0.29 -4.01

CCNS(=O)(=O)CC(=O)O, C4H9NO4S

Rotational constants (GHz): 1.630, 0.887, 0.677

19
CCNS(=O)(=O)CC(=O)O C4H9NO4S
C 1.23 2.05 1.67
C 0.11 1.18 1.15
N 0.63 -0.16 0.86
S -0.42 -1.37 0.58
O 0.35 -2.53 0.30
O -1.41 -1.33 1.60
C -1.28 -0.96 -0.94
C -0.32 -0.90 -2.09
O 0.63 -0.16 -2.14
O -0.64 -1.76 -3.07
H 2.03 2.14 0.93
H 0.86 3.05 1.89
H 1.65 1.63 2.58
H -0.33 1.63 0.25
H -0.68 1.07 1.89
H 1.36 -0.18 0.17
H -2.04 -1.73 -1.08
H -1.76 0.01 -0.80
H 0.03 -1.67 -3.75